Computed bond lengths and angles (isolated molecules, atoms numbered as in the SMILES, hydrogens last)

**Cl/C=C/OCCl**

bond: length (Å)
Cl1-C2: 1.724
C2=C3: 1.331
C3-O4: 1.363
O4-C5: 1.384
C5-Cl6: 1.792
C2-H7: 1.076
C3-H8: 1.078
C5-H9: 1.082
C5-H10: 1.088

angle: value (degrees)
Cl1-C2-C3: 119.7
C2-C3-O4: 126.6
C3-O4-C5: 117.6
O4-C5-Cl6: 112.9

**Cl/C=C\OCCl**

bond: length (Å)
Cl1-C2: 1.715
C2=C3: 1.329
C3-O4: 1.361
O4-C5: 1.386
C5-Cl6: 1.792
C2-H7: 1.076
C3-H8: 1.082
C5-H9: 1.082
C5-H10: 1.088

angle: value (degrees)
Cl1-C2-C3: 122.8
C2-C3-O4: 122.0
C3-O4-C5: 114.9
O4-C5-Cl6: 112.3

**CN(C)[C@H]1COC(=O)[C@@H]1[S@@](C)=O**

bond: length (Å)
C1-N2: 1.454
N2-C3: 1.454
N2-C4: 1.453
C4-C5: 1.530
C5-O6: 1.440
O6-C7: 1.346
C7=O8: 1.199
C7-C9: 1.514
C9-S10: 1.831
S10-C11: 1.790
S10=O12: 1.481
C9-C4: 1.536
C1-H13: 1.099
C1-H14: 1.088
C1-H15: 1.088
C3-H16: 1.100
C3-H17: 1.088
C3-H18: 1.088
C4-H19: 1.090
C5-H20: 1.088
C5-H21: 1.086
C9-H22: 1.089
C11-H23: 1.087
C11-H24: 1.089
C11-H25: 1.088

angle: value (degrees)
C1-N2-C3: 110.8
C1-N2-C4: 111.4
C3-N2-C4: 114.2
N2-C4-C5: 112.3
N2-C4-C9: 115.5
C5-C4-C9: 101.6
C4-C5-O6: 107.2
C5-O6-C7: 111.1
O6-C7-O8: 122.8
O6-C7-C9: 109.6
O8-C7-C9: 127.5
C7-C9-S10: 110.1
C7-C9-C4: 104.8
S10-C9-C4: 109.2

**CC(C)(C)[C@H](C=O)CCC(=O)O**

bond: length (Å)
C1-C2: 1.528
C2-C3: 1.528
C2-C4: 1.531
C2-C5: 1.559
C5-C6: 1.512
C6=O7: 1.209
C5-C8: 1.525
C8-C9: 1.520
C9-C10: 1.502
C10=O11: 1.203
C10-O12: 1.350
C1-H13: 1.091
C1-H14: 1.091
C1-H15: 1.089
C3-H16: 1.089
C3-H17: 1.090
C3-H18: 1.091
C4-H19: 1.090
C4-H20: 1.092
C4-H21: 1.090
C5-H22: 1.098
C6-H23: 1.103
C8-H24: 1.088
C8-H25: 1.088
C9-H26: 1.093
C9-H27: 1.090
O12-H28: 0.965

angle: value (degrees)
C1-C2-C3: 109.6
C1-C2-C4: 107.9
C1-C2-C5: 109.3
C3-C2-C4: 109.0
C3-C2-C5: 110.8
C4-C2-C5: 110.3
C2-C5-C6: 110.1
C2-C5-C8: 114.0
C6-C5-C8: 110.8
C5-C6-O7: 124.3
C5-C8-C9: 112.1
C8-C9-C10: 112.3
C9-C10-O11: 126.0
C9-C10-O12: 111.5